Distorted molecules, calculated positions (Å) and forces (eV/Å, ±0.009). Atoms in the order of the SMILES, hydrogens last

**FC1CCCCC1**

Energy above the relaxed shape: 0.326 eV

{"atoms": ["F", "C", "C", "C", "C", "C", "C", "H", "H", "H", "H", "H", "H", "H", "H", "H", "H", "H"],
 "positions": [[-1.016, -1.811, 1.77], [-0.633, -1.125, 0.635], [0.88, -1.03, 0.588], [1.31, -0.222, -0.64], [0.624, 1.136, -0.684], [-0.869, 1.053, -0.612], [-1.335, 0.193, 0.6], [-1.001, -1.726, -0.211], [1.184, -0.529, 1.52], [1.339, -1.999, 0.597], [2.409, -0.096, -0.628], [1.063, -0.801, -1.524], [0.963, 1.717, -1.566], [0.977, 1.789, 0.175], [-1.321, 1.996, -0.612], [-1.231, 0.528, -1.537], [-2.356, 0.092, 0.624], [-0.976, 0.776, 1.54]],
 "forces": [[-0.086, -0.216, 0.511], [-0.047, -0.7, -0.94], [-0.374, 0.974, 0.349], [0.552, 0.108, 0.518], [1.255, 1.524, 0.565], [-0.418, -2.862, -0.728], [3.644, 2.529, 1.167], [0.19, 0.002, 0.061], [0.055, 0.018, -0.257], [0.053, -0.567, -0.069], [-0.517, -0.063, -0.07], [-0.06, -0.02, -0.301], [-0.323, -0.461, 0.226], [-0.232, -0.883, -0.628], [-0.675, 1.422, 0.165], [0.182, 0.42, 0.549], [-2.379, -0.303, 0.127], [-0.82, -0.922, -1.243]]}

**C=CC/C=C/c1ccccc1**

Energy above the relaxed shape: 0.286 eV

{"atoms": ["C", "C", "C", "C", "C", "C", "C", "C", "C", "C", "C", "H", "H", "H", "H", "H", "H", "H", "H", "H", "H", "H", "H"],
 "positions": [[1.557, -2.387, -3.631], [1.058, -1.304, -3.056], [1.695, -0.411, -2.009], [0.908, -0.414, -0.739], [0.346, 0.73, -0.211], [-0.495, 0.786, 0.999], [-0.768, 2.062, 1.501], [-1.489, 2.223, 2.667], [-1.991, 1.096, 3.31], [-1.732, -0.172, 2.791], [-1.006, -0.3, 1.633], [2.527, -2.774, -3.259], [1.055, -2.994, -4.344], [0.077, -0.962, -3.421], [2.696, -0.843, -1.787], [1.806, 0.58, -2.364], [0.728, -1.383, -0.271], [0.537, 1.647, -0.719], [-0.307, 2.966, 1.045], [-1.688, 3.201, 3.1], [-2.595, 1.214, 4.214], [-2.174, -1.04, 3.306], [-0.81, -1.309, 1.268]],
 "forces": [[1.725, -0.486, 1.359], [-1.145, 1.098, -0.502], [0.574, -2.206, 0.435], [-1.169, 1.614, 0.72], [0.568, -2.722, -0.321], [0.948, 1.819, -1.402], [0.709, 1.09, 0.012], [-0.437, 0.0, 0.412], [-0.288, 0.01, 0.433], [-1.074, -0.022, 1.062], [-0.048, -2.133, 0.317], [-0.558, 0.234, -0.442], [-0.451, -0.107, -0.483], [0.344, -0.067, 0.297], [-0.368, 0.405, -0.214], [0.15, 0.999, -0.452], [0.099, 0.228, -0.054], [0.071, 0.642, -0.22], [-0.456, -0.886, 0.125], [0.139, -0.157, -0.26], [0.277, -0.112, -0.327], [0.447, 0.418, -0.429], [-0.055, 0.343, -0.066]]}